Calculated conformers (isolated molecules, atoms numbered as in the SMILES, hydrogens last, ±0.004 eV):

**Cl[C@@H]1CC[C@H](c2cccs2)CC1**

conformer: shape, relative energy (eV)
1: C4-C5-C6-C7 118°; Cl1 on C2 axial; C6 on C5 equatorial, 0.000
2: C4-C5-C6-C7 116°; Cl1 on C2 equatorial; C6 on C5 axial, 0.087
3: C4-C5-C6-C7 -63°; Cl1 on C2 equatorial; C6 on C5 axial, 0.106
4: C4-C5-C6-C7 118°, 0.276
5: C4-C5-C6-C7 127°, 0.281

**Cl[C@@H]1CC[C@@H](c2cccs2)CC1**

1: C4-C5-C6-C7 -118°; Cl1 on C2 equatorial; C6 on C5 equatorial, 0.000
2: C4-C5-C6-C7 -115°; Cl1 on C2 axial; C6 on C5 axial, 0.094
3: C4-C5-C6-C7 -118°, 0.278
4: C4-C5-C6-C7 38°, 0.296